**Vibrations, calculated (isolated molecules, harmonic)**

**c1ccc(CC[C@@]23CCCS[C@@H]2CC[C@H]2CCCC[C@@H]23)cc1, C21H30S**

Frequencies (harmonic, cm-1): 28, 45, 65, 83, 100, 127, 144, 157, 186, 198, 240, 247, 272, 296, 314, 329, 345, 358, 368, 384, 412, 416, 422, 444, 456, 473, 504, 508, 522, 537, 578, 628, 632, 685, 710, 712, 752, 768, 781, 801, 830, 845, 856, 858, 873, 881, 891, 905, 925, 936, 944, 960, 972, 980, 986, 1001, 1003, 1018, 1022, 1047, 1054, 1056, 1062, 1074, 1077, 1088, 1098, 1108, 1119, 1134, 1136, 1149, 1171, 1172, 1195, 1200, 1205, 1211, 1229, 1233, 1236, 1263, 1271, 1280, 1287, 1299, 1313, 1321, 1323, 1328, 1336, 1343, 1351, 1356, 1372, 1376, 1380, 1382, 1387, 1388, 1390, 1393, 1395, 1402, 1405, 1475, 1483, 1484, 1485, 1490, 1491, 1494, 1496, 1499, 1500, 1507, 1509, 1533, 1630, 1653, 2988, 2998, 3002, 3010, 3011, 3019, 3024, 3026, 3029, 3034, 3036, 3042, 3045, 3057, 3063, 3068, 3070, 3072, 3075, 3076, 3083, 3087, 3092, 3094, 3104, 3162, 3175, 3184, 3193, 3206
Zero-point energy: 1232 kJ/mol
Entropy at 298.15 K (vibrations below 60 cm^-1 counted as 60): 582.7 J/(mol K)
Rotational constants (GHz): 0.330, 0.249, 0.189

**c1ccc(CC[C@@]23CCCS[C@H]2CC[C@@H]2CCCC[C@@H]23)cc1, C21H30S**

Frequencies (harmonic, cm-1): 25, 49, 65, 87, 105, 118, 134, 148, 181, 194, 225, 248, 272, 278, 288, 322, 340, 350, 363, 377, 394, 414, 430, 454, 475, 480, 501, 538, 543, 572, 594, 628, 631, 689, 699, 712, 755, 768, 787, 804, 817, 835, 860, 864, 874, 880, 892, 908, 920, 935, 945, 946, 963, 978, 987, 992, 1004, 1018, 1027, 1034, 1043, 1051, 1062, 1068, 1079, 1086, 1103, 1108, 1124, 1135, 1149, 1153, 1172, 1172, 1186, 1195, 1198, 1212, 1228, 1233, 1235, 1262, 1266, 1277, 1289, 1306, 1307, 1318, 1329, 1333, 1338, 1345, 1351, 1354, 1357, 1372, 1374, 1376, 1380, 1386, 1386, 1391, 1398, 1406, 1411, 1469, 1480, 1486, 1490, 1493, 1496, 1500, 1500, 1504, 1506, 1511, 1518, 1532, 1631, 1653, 3015, 3019, 3021, 3025, 3027, 3028, 3030, 3032, 3032, 3036, 3037, 3040, 3046, 3067, 3068, 3070, 3074, 3078, 3082, 3083, 3085, 3091, 3094, 3103, 3111, 3163, 3165, 3184, 3193, 3206
Zero-point energy: 1233 kJ/mol
Entropy at 298.15 K (vibrations below 60 cm^-1 counted as 60): 585.6 J/(mol K)
Rotational constants (GHz): 0.336, 0.237, 0.168

**c1ccc(CC[C@@]23CNC[C@@H]2NCN3)cc1, C13H19N3**

Frequencies (harmonic, cm-1): 18, 50, 58, 93, 160, 177, 206, 220, 291, 342, 355, 389, 408, 412, 448, 504, 557, 592, 622, 629, 670, 705, 712, 757, 776, 799, 814, 826, 861, 869, 888, 899, 917, 936, 959, 981, 986, 989, 1004, 1009, 1019, 1043, 1050, 1061, 1075, 1088, 1097, 1118, 1124, 1140, 1171, 1181, 1198, 1227, 1232, 1239, 1258, 1290, 1308, 1327, 1332, 1334, 1344, 1353, 1371, 1374, 1384, 1388, 1450, 1465, 1473, 1480, 1483, 1492, 1497, 1504, 1518, 1533, 1632, 1654, 3016, 3038, 3044, 3051, 3055, 3060, 3064, 3102, 3106, 3119, 3124, 3163, 3169, 3184, 3192, 3206, 3479, 3483, 3495
Zero-point energy: 816 kJ/mol
Entropy at 298.15 K (vibrations below 60 cm^-1 counted as 60): 481.1 J/(mol K)
Rotational constants (GHz): 1.103, 0.334, 0.310

**c1ccc(CC[C@@]23CNC[C@H]2NCN3)cc1, C13H19N3**

Frequencies (harmonic, cm-1): 43, 50, 56, 120, 166, 183, 209, 219, 266, 336, 364, 370, 396, 412, 494, 504, 534, 583, 593, 628, 629, 678, 712, 718, 758, 775, 782, 860, 864, 876, 898, 909, 925, 938, 948, 965, 988, 1001, 1004, 1019, 1027, 1039, 1049, 1056, 1068, 1094, 1108, 1146, 1157, 1172, 1174, 1185, 1197, 1204, 1210, 1232, 1236, 1284, 1296, 1326, 1332, 1348, 1354, 1358, 1374, 1383, 1387, 1413, 1438, 1447, 1454, 1483, 1490, 1498, 1522, 1532, 1534, 1538, 1631, 1652, 2932, 3014, 3035, 3040, 3046, 3053, 3087, 3091, 3097, 3107, 3128, 3161, 3177, 3186, 3194, 3205, 3487, 3553, 3577
Zero-point energy: 816 kJ/mol
Entropy at 298.15 K (vibrations below 60 cm^-1 counted as 60): 479.6 J/(mol K)
Rotational constants (GHz): 1.063, 0.363, 0.327

**c1ccc(CC[C@@H]2C[C@@H]3CC[C@@]34SCCC[C@H]4S2)nc1, C17H23NS2**

Frequencies (harmonic, cm-1): 15, 22, 31, 64, 102, 122, 135, 146, 179, 198, 216, 239, 270, 317, 335, 352, 371, 380, 402, 407, 411, 441, 444, 467, 512, 571, 595, 610, 633, 671, 696, 720, 752, 758, 768, 794, 804, 838, 856, 860, 901, 902, 910, 942, 954, 960, 975, 985, 994, 1007, 1010, 1011, 1024, 1045, 1063, 1070, 1073, 1097, 1100, 1119, 1130, 1133, 1159, 1164, 1176, 1193, 1206, 1211, 1221, 1241, 1250, 1258, 1260, 1270, 1276, 1288, 1295, 1302, 1318, 1324, 1331, 1355, 1372, 1379, 1380, 1383, 1400, 1404, 1469, 1470, 1480, 1482, 1483, 1489, 1491, 1495, 1503, 1511, 1620, 1640, 3012, 3020, 3024, 3030, 3036, 3039, 3042, 3045, 3052, 3061, 3066, 3071, 3071, 3088, 3096, 3102, 3107, 3117, 3132, 3171, 3180, 3196, 3213
Zero-point energy: 972 kJ/mol
Entropy at 298.15 K (vibrations below 60 cm^-1 counted as 60): 568.5 J/(mol K)
Rotational constants (GHz): 0.481, 0.194, 0.187

**c1ccc(CC[C@@H]2C[C@@H]3CC[C@]34SCCC[C@@H]4S2)nc1, C17H23NS2**

Frequencies (harmonic, cm-1): 22, 31, 36, 61, 111, 134, 149, 152, 203, 214, 240, 253, 270, 320, 334, 352, 367, 375, 394, 410, 421, 427, 486, 494, 519, 537, 593, 614, 632, 646, 662, 699, 740, 758, 775, 796, 815, 828, 856, 865, 886, 907, 910, 928, 941, 976, 982, 988, 1002, 1011, 1013, 1022, 1037, 1050, 1061, 1070, 1093, 1095, 1104, 1120, 1132, 1142, 1156, 1163, 1173, 1182, 1195, 1217, 1222, 1232, 1246, 1252, 1255, 1269, 1275, 1290, 1297, 1310, 1317, 1328, 1334, 1355, 1358, 1380, 1381, 1395, 1398, 1428, 1467, 1469, 1476, 1478, 1481, 1487, 1490, 1491, 1501, 1512, 1618, 1640, 2984, 3011, 3020, 3024, 3027, 3028, 3035, 3036, 3046, 3055, 3072, 3080, 3081, 3086, 3092, 3106, 3106, 3121, 3142, 3169, 3186, 3201, 3211
Zero-point energy: 972 kJ/mol
Entropy at 298.15 K (vibrations below 60 cm^-1 counted as 60): 564.1 J/(mol K)
Rotational constants (GHz): 0.609, 0.164, 0.156